**Bonds broken and formed, computed (isolated molecules, 298.15 K, bond dissociation enthalpies in kJ/mol, ±2 kJ/mol)**

FC(F)(F)OCPCl + Br → ClPCBr + OC(F)(F)F; broken C-O in FC(F)(F)OCPCl 379.8, Br-H in Br 364.7; formed C-Br in ClPCBr 276.4, O-H in OC(F)(F)F 500.1; ΔH 744.5 - 776.5 = -32.0 kJ/mol

FCCPc1ccncc1 + CCl → CCPc1ccncc1 + FCCl; broken C-C in FCCPc1ccncc1 369.4, C-Cl in CCl 349.7; formed C-C in CCPc1ccncc1 360.4, C-Cl in FCCl 355.1; ΔH 719.1 - 715.5 = 3.6 kJ/mol